## Geometry, calculated (isolated molecules, Å, at the energy minimum)

### Oc1cc2ccc(C(F)(F)F)cc2o1, C9H5F3O2

Rotational constants (GHz): 1.945, 0.357, 0.319

19
Oc1cc2ccc(C(F)(F)F)cc2o1 C9H5F3O2
C -1.7494 0.2867 -0.5017
H 1.1983 3.0154 1.4053
O 3.5584 1.4356 1.6715
F -1.0883 -2.9197 -1.9806
C 0.2485 1.1701 0.4735
C 0.8427 -0.0773 0.2540
H 4.0919 0.6404 1.5823
H -1.5793 2.2966 0.2339
F -2.5128 -2.8075 -0.3747
H 0.7081 -2.0950 -0.4887
C -1.8835 -2.0772 -1.3096
F -2.8238 -1.6531 -2.1609
O 2.1444 -0.0621 0.6946
C -1.0794 1.3506 0.0861
C 1.2600 1.9923 1.0856
C -1.1138 -0.9418 -0.7088
H -2.7758 0.4057 -0.8150
C 2.3446 1.1922 1.1814
C 0.2092 -1.1518 -0.3282

### C[C@H](c1cncnn1)c1cncnc1CN[C@@H](CO)[C@H]1CCCO1, C16H22N6O2

Rotational constants (GHz): 0.336, 0.170, 0.134

46
C[C@H](c1cncnn1)c1cncnc1CN[C@@H](CO)[C@H]1CCCO1 C16H22N6O2
H -0.1151 2.6020 2.6908
C -0.5503 -1.8905 0.1011
N -4.0056 -3.2816 0.6265
C -0.5608 -1.6332 -1.3907
H -0.1237 -3.6454 -2.0238
C 0.3286 -3.0734 0.5125
H -0.6406 -0.9682 -5.0823
H 2.3060 0.8177 1.3045
C -0.8037 -0.3483 -1.9038
H 0.3850 -3.1285 1.5985
H 1.5547 3.6791 1.4515
H 3.8365 4.1276 0.1042
O -1.7033 1.5576 1.9727
H 1.3362 -2.9490 0.1188
H -2.4758 -3.7577 -0.6635
C -0.3397 -2.6292 -2.3299
C -1.9523 -2.0870 0.6196
N -2.3762 -1.2753 1.5797
H -0.1592 -0.9913 0.5764
C 3.8136 1.9603 0.2171
C 0.2118 2.2467 0.6102
C 3.4687 3.2711 -0.4724
C 1.6108 2.8229 0.7707
N 0.2770 1.1477 -0.3534
H 0.2412 0.9170 2.2958
N -3.6017 -1.4432 2.0882
H -1.3741 1.6705 -1.6137
C -0.3113 1.8030 1.9705
H -1.7424 0.6282 -0.2412
C -0.6134 -1.1648 -4.0190
H -1.8529 0.6032 1.9905
H 3.7558 1.1456 -0.5033
N -0.3674 -2.4161 -3.6503
C -2.7969 -3.1003 0.1359
H -0.4407 3.0538 0.2490
H 0.9204 1.4448 -1.0805
C -0.9982 0.8423 -1.0059
C 2.6930 1.8326 1.2604
O 2.0497 3.2836 -0.5064
N -0.8246 -0.1184 -3.2180
C -4.3440 -2.4239 1.6029
H 4.8086 1.9613 0.6567
H -0.0639 -4.0247 0.1535
H 3.8274 3.3513 -1.4951
H -5.3256 -2.5318 2.0407
H 3.0383 2.1115 2.2542

### CP(C)[C@](C)(c1ncc2c[nH]nc2n1)c1nc(O)no1, C11H13N6O2P

Rotational constants (GHz): 0.543, 0.225, 0.191

33
CP(C)[C@](C)(c1ncc2c[nH]nc2n1)c1nc(O)no1 C11H13N6O2P
H -0.1460 -5.1954 -0.4961
H 0.6687 -2.4816 -2.0897
N -1.2856 -3.2232 1.8640
N 0.1655 -0.8046 -1.0303
H -1.5307 2.8041 1.1346
H 2.5073 1.2200 -0.9384
C -0.4071 -0.3044 0.1214
H -1.5227 1.2925 2.0680
C 1.2061 0.9511 2.5747
P 1.1918 1.8775 0.9894
H 1.0702 -0.1230 2.4537
O -1.6563 1.5303 -1.8228
H 2.3950 -0.1369 0.2056
N -1.5264 2.1545 -3.0761
C -0.4129 -4.3195 0.0669
N -0.9088 -0.9853 1.1223
C -0.4055 1.2015 0.2171
C -1.5726 1.7174 1.0705
H -0.4194 3.4349 -4.7022
H -2.5217 1.4229 0.6263
N -1.0045 -4.3976 1.2701
C -0.2806 -2.9558 -0.1743
H 0.4433 1.3306 3.2512
C -0.5190 1.7683 -1.1619
N 0.3324 2.4862 -1.8264
C -0.3404 2.6892 -2.9948
O 0.2123 3.3985 -3.9767
C -0.8391 -2.3300 0.9722
C 2.5035 0.9430 0.1129
C 0.2227 -2.1033 -1.1771
H 3.4546 1.2408 0.5558
H -1.2525 -5.2405 1.7575
H 2.1784 1.1378 3.0328

### COC(=O)[C@H](C=O)/C=C/[S@](C)=O, C7H10O4S

Rotational constants (GHz): 1.213, 0.402, 0.342

22
COC(=O)[C@H](C=O)/C=C/[S@](C)=O C7H10O4S
C -0.4729 0.2050 0.1600
H 1.1166 -1.2003 0.5101
O 0.3886 -0.6432 -2.6178
H -2.8243 0.5668 2.6673
H 2.5613 0.7220 -3.1336
O 2.3180 -0.4985 -1.4712
C 0.3628 -0.9799 -0.2411
H 4.0207 -0.0564 -2.4564
H -3.0159 2.1846 3.4085
H -1.2280 -2.1715 -1.2497
C -0.5591 -2.1866 -0.3755
H -1.1967 0.5843 -0.5547
C 1.0026 -0.6946 -1.5832
H -1.6119 1.1743 3.8458
C -0.3831 0.7869 1.3518
H 2.8480 -1.0042 -3.4153
S -1.4003 2.2028 1.6957
H 0.3201 0.4935 2.1218
O -2.3465 2.3433 0.5680
O -0.5696 -3.0824 0.4278
C 2.9760 -0.1883 -2.7098
C -2.3064 1.4426 3.0515

### COC(=O)[C@H](C=O)/C=C/[S@@](C)=O, C7H10O4S

Rotational constants (GHz): 1.202, 0.458, 0.358

22
COC(=O)[C@H](C=O)/C=C/[S@@](C)=O C7H10O4S
O -1.0271 -1.7126 -1.7254
C 1.7692 3.3494 1.2620
O 0.7417 2.9309 -1.1354
H 1.1467 -1.7088 -0.5230
H -2.1964 -2.0218 -3.3378
H 0.0893 1.0138 1.8403
C -2.3062 -2.0826 -2.2621
S 0.3267 2.9005 0.2856
C -0.9634 -1.7160 -0.3930
H 1.9484 4.4077 1.0915
O -1.8646 -2.0438 0.3349
C 0.4726 0.2635 -0.1302
H -2.5630 -3.0921 -1.9541
C 0.3859 -1.2204 0.0959
H -3.0696 -1.3938 -1.9113
C 0.5989 -1.7253 1.5120
H 0.6584 0.5909 -1.1473
C 0.2949 1.2003 0.7961
H 1.5645 3.1650 2.3152
O 1.0800 -1.0828 2.4090
H 2.6103 2.7533 0.9155
H 0.3030 -2.7757 1.6616

### N#C[C@H]1C[C@H](C(=O)N[C@@H]2SCC[C@H]2OC(F)(F)F)c2ccnnc21, C14H13F3N4O2S

Rotational constants (GHz): 0.418, 0.101, 0.096

37
N#C[C@H]1C[C@H](C(=O)N[C@@H]2SCC[C@H]2OC(F)(F)F)c2ccnnc21 C14H13F3N4O2S
H 3.7986 3.3794 -0.2609
H -2.1904 -1.9156 -4.4499
C -1.7439 -4.5660 0.7815
N -3.2712 -3.5021 -1.8291
H 0.2088 2.1496 -0.8681
C 0.8168 4.3461 1.7779
N -3.1440 -3.0943 -3.0975
F 0.7740 5.6317 1.4867
C -0.7690 -1.6421 0.0917
C 3.6345 2.3080 -0.1840
O -1.3173 0.6569 0.5454
C 1.4547 2.2687 0.8828
C -2.4908 -3.3258 0.5418
C 2.9192 1.9506 1.1116
C -1.7606 -2.1163 1.1682
F 1.5938 4.1841 2.8593
N 0.7371 0.2258 -0.2813
H -3.5063 -3.4496 0.9115
C -1.4782 -2.0194 -1.1866
H 1.3932 -0.4563 -0.6214
H 0.1708 -2.1985 0.1559
H 4.5812 1.7874 -0.2961
C -0.4913 -0.1501 0.1616
C -2.2192 -2.1882 -3.4042
O 1.2877 3.6889 0.7092
F -0.4063 3.9480 2.1273
C -2.4644 -2.9738 -0.9305
H 3.3181 2.4993 1.9620
H 3.0104 0.8827 1.3137
C -1.3409 -1.6008 -2.4863
N -1.1022 -5.5074 0.9796
C 1.0676 1.6285 -0.4498
H -1.2771 -2.3597 2.1104
S 2.5151 1.7918 -1.5311
H 0.7901 1.9113 1.6672
H -2.4785 -1.3143 1.3320
H -0.6201 -0.8584 -2.8005